Computed bond dissociation enthalpy by substituent (gas phase, 298.15 K, from a machine-learned potential, ±2 kJ/mol):

substituent	molecule	product	bond dissociation enthalpy (kJ/mol)
4-chlorophenyl	NCC([SiH3])Cc1ccc(Cl)cc1	NCC([SiH3])[CH]c1ccc(Cl)cc1 + [H]	359.9
4-pyridyl	NCC([SiH3])Cc1ccncc1	NCC([SiH3])[CH]c1ccncc1 + [H]	360.5
acetamido	CC(=O)NCC([SiH3])CN	CC(=O)N[CH]C([SiH3])CN + [H]	385.8
hydroxymethyl	NCC([SiH3])CCO	NCC([SiH3])[CH]CO + [H]	404.7
cyanomethyl	N#CCCC([SiH3])CN	N#CC[CH]C([SiH3])CN + [H]	410.9
H	CC([SiH3])CN	[CH2]C([SiH3])CN + [H]	416.0

substituent	molecule	product	bond dissociation enthalpy (kJ/mol)
dimethylamino	CN(C)COC(=O)C(N)N(C)C	CN(C)CO[C]=O + CN(C)[CH]N	347.1
methoxy	COCOC(=O)C(N)N(C)C	COCO[C]=O + CN(C)[CH]N	348.2
aminomethyl	CN(C)C(N)C(=O)OCCN	CN(C)[CH]N + NCCO[C]=O	350.4
methylthio	CSCOC(=O)C(N)N(C)C	CSCO[C]=O + CN(C)[CH]N	352.1
isopropyl	CC(C)COC(=O)C(N)N(C)C	CC(C)CO[C]=O + CN(C)[CH]N	353.5
cyclopropyl	CN(C)C(N)C(=O)OCC1CC1	CN(C)[CH]N + O=[C]OCC1CC1	353.5
methyl	CCOC(=O)C(N)N(C)C	CCO[C]=O + CN(C)[CH]N	353.5
benzyl	CN(C)C(N)C(=O)OCCc1ccccc1	CN(C)[CH]N + O=[C]OCCc1ccccc1	353.7
ethyl	CCCOC(=O)C(N)N(C)C	CCCO[C]=O + CN(C)[CH]N	354.5
amino	CN(C)C(N)C(=O)OCN	CN(C)[CH]N + NCO[C]=O	354.6
acetoxy	CC(=O)OCOC(=O)C(N)N(C)C	CC(=O)OCO[C]=O + CN(C)[CH]N	354.7
vinyl	C=CCOC(=O)C(N)N(C)C	C=CCO[C]=O + CN(C)[CH]N	354.8
H	COC(=O)C(N)N(C)C	CO[C]=O + CN(C)[CH]N	355.0
tert-butyl	CN(C)C(N)C(=O)OCC(C)(C)C	CN(C)[CH]N + CC(C)(C)CO[C]=O	355.1
mercapto	CN(C)C(N)C(=O)OCS	CN(C)[CH]N + O=[C]OCS	355.3
fluoro	CN(C)C(N)C(=O)OCF	CN(C)[CH]N + O=[C]OCF	355.5
hydroxymethyl	CN(C)C(N)C(=O)OCCO	CN(C)[CH]N + O=[C]OCCO	355.8
carbamoyl	CN(C)C(N)C(=O)OCC(N)=O	CN(C)[CH]N + NC(=O)CO[C]=O	356.3
ethynyl	C#CCOC(=O)C(N)N(C)C	C#CCO[C]=O + CN(C)[CH]N	357.0
bromo	CN(C)C(N)C(=O)OCBr	CN(C)[CH]N + O=[C]OCBr	357.0
hydroxy	CN(C)C(N)C(=O)OCO	CN(C)[CH]N + O=[C]OCO	357.3
phenyl	CN(C)C(N)C(=O)OCc1ccccc1	CN(C)[CH]N + O=[C]OCc1ccccc1	357.7
acetyl	CC(=O)COC(=O)C(N)N(C)C	CC(=O)CO[C]=O + CN(C)[CH]N	358.3
acetamido	CC(=O)NCOC(=O)C(N)N(C)C	CC(=O)NCO[C]=O + CN(C)[CH]N	359.9
chloro	CN(C)C(N)C(=O)OCCl	CN(C)[CH]N + O=[C]OCCl	360.0
cyano	CN(C)C(N)C(=O)OCC#N	CN(C)[CH]N + N#CCO[C]=O	361.0
trifluoromethyl	CN(C)C(N)C(=O)OCC(F)(F)F	CN(C)[CH]N + O=[C]OCC(F)(F)F	362.1
methylsulfonyl	CN(C)C(N)C(=O)OCS(C)(=O)=O	CN(C)[CH]N + CS(=O)(=O)CO[C]=O	363.6
methoxycarbonyl	COC(=O)COC(=O)C(N)N(C)C	COC(=O)CO[C]=O + CN(C)[CH]N	365.2
formyl	CN(C)C(N)C(=O)OCC=O	CN(C)[CH]N + O=[C]OCC=O	365.4
nitro	CN(C)C(N)C(=O)OC[N+](=O)[O-]	CN(C)[CH]N + O=[C]OC[N+](=O)[O-]	365.4
carboxy	CN(C)C(N)C(=O)OCC(=O)O	CN(C)[CH]N + O=[C]OCC(=O)O	365.5

substituent	molecule	product	bond dissociation enthalpy (kJ/mol)
dimethylamino	CN(C)c1cccc(OCO)c1	CN(C)c1c[c]cc(OCO)c1 + [H]	469.3
tert-butyl	CC(C)(C)c1cccc(OCO)c1	CC(C)(C)c1c[c]cc(OCO)c1 + [H]	470.0
methyl	Cc1cccc(OCO)c1	Cc1c[c]cc(OCO)c1 + [H]	470.1
ethyl	CCc1cccc(OCO)c1	CCc1c[c]cc(OCO)c1 + [H]	470.2
hydroxymethyl	OCOc1cccc(CO)c1	OCOc1c[c]cc(CO)c1 + [H]	470.3
aminomethyl	NCc1cccc(OCO)c1	NCc1c[c]cc(OCO)c1 + [H]	470.4
amino	Nc1cccc(OCO)c1	Nc1c[c]cc(OCO)c1 + [H]	470.4
H	OCOc1ccccc1	OCOc1c[c]ccc1 + [H]	470.5
methylthio	CSc1cccc(OCO)c1	CSc1c[c]cc(OCO)c1 + [H]	470.5
mercapto	OCOc1cccc(S)c1	OCOc1c[c]cc(S)c1 + [H]	470.6
isopropyl	CC(C)c1cccc(OCO)c1	CC(C)c1c[c]cc(OCO)c1 + [H]	470.6
methoxy	COc1cccc(OCO)c1	COc1c[c]cc(OCO)c1 + [H]	470.7
cyclopropyl	OCOc1cccc(C2CC2)c1	OCOc1c[c]cc(C2CC2)c1 + [H]	470.7
benzyl	OCOc1cccc(Cc2ccccc2)c1	OCOc1c[c]cc(Cc2ccccc2)c1 + [H]	470.9
hydroxy	OCOc1cccc(O)c1	OCOc1c[c]cc(O)c1 + [H]	471.1
bromo	OCOc1cccc(Br)c1	OCOc1c[c]cc(Br)c1 + [H]	471.2
phenyl	OCOc1cccc(-c2ccccc2)c1	OCOc1c[c]cc(-c2ccccc2)c1 + [H]	471.3
vinyl	C=Cc1cccc(OCO)c1	C=Cc1c[c]cc(OCO)c1 + [H]	471.4
acetyl	CC(=O)c1cccc(OCO)c1	CC(=O)c1c[c]cc(OCO)c1 + [H]	471.4
chloro	OCOc1cccc(Cl)c1	OCOc1c[c]cc(Cl)c1 + [H]	471.7
ethynyl	C#Cc1cccc(OCO)c1	C#Cc1c[c]cc(OCO)c1 + [H]	472.0
carbamoyl	NC(=O)c1cccc(OCO)c1	NC(=O)c1c[c]cc(OCO)c1 + [H]	472.1
fluoro	OCOc1cccc(F)c1	OCOc1c[c]cc(F)c1 + [H]	472.2
acetamido	CC(=O)Nc1cccc(OCO)c1	CC(=O)Nc1c[c]cc(OCO)c1 + [H]	472.3
methoxycarbonyl	COC(=O)c1cccc(OCO)c1	COC(=O)c1c[c]cc(OCO)c1 + [H]	472.3
formyl	O=Cc1cccc(OCO)c1	O=Cc1c[c]cc(OCO)c1 + [H]	472.4
carboxy	O=C(O)c1cccc(OCO)c1	O=C(O)c1c[c]cc(OCO)c1 + [H]	472.6
acetoxy	CC(=O)Oc1cccc(OCO)c1	CC(=O)Oc1c[c]cc(OCO)c1 + [H]	472.9
methylsulfonyl	CS(=O)(=O)c1cccc(OCO)c1	CS(=O)(=O)c1c[c]cc(OCO)c1 + [H]	473.3
trifluoromethyl	OCOc1cccc(C(F)(F)F)c1	OCOc1c[c]cc(C(F)(F)F)c1 + [H]	473.6
cyano	N#Cc1cccc(OCO)c1	N#Cc1c[c]cc(OCO)c1 + [H]	473.9
nitro	O=[N+]([O-])c1cccc(OCO)c1	O=[N+]([O-])c1c[c]cc(OCO)c1 + [H]	474.4